## Calculated bonds broken and formed (isolated molecules, 298.15 K, bond dissociation enthalpies in kJ/mol, ±2 kJ/mol)

CC(=O)OC(CF)=NO + methane, C → ethane, CC + O=COC(CF)=NO: ΔH 46 kJ/mol
  broken: C-C in CC(=O)OC(CF)=NO 406, C-H in methane, C 438
  formed: C-C in ethane, CC 377, C-H in O=COC(CF)=NO 421